## Bond lengths and angles, calculated (isolated molecules, atoms numbered as in the SMILES, hydrogens last)

### CC(=O)N[C@H]1CC[C@H](N(C)C)C1=O

bond,length (Å)
C1-C2,1.508
C2=O3,1.219
C2-N4,1.360
N4-C5,1.433
C5-C6,1.526
C6-C7,1.532
C7-C8,1.536
C8-N9,1.457
N9-C10,1.458
N9-C11,1.456
C8-C12,1.533
C12=O13,1.208
C12-C5,1.515

angle,value (degrees)
C1-C2-O3,122.4
C1-C2-N4,115.8
O3-C2-N4,121.8
C2-N4-C5,120.6
N4-C5-C6,118.2
N4-C5-C12,110.4
C6-C5-C12,101.6
C5-C6-C7,101.8
C6-C7-C8,105.2
C7-C8-N9,113.6
C7-C8-C12,103.1
N9-C8-C12,112.3
C8-N9-C10,111.6
C8-N9-C11,110.1

### CC(=O)N[C@H]1CC[C@H](S(C)(=O)=O)C1=O

bond,length (Å)
C1-C2,1.504
C2=O3,1.223
C2-N4,1.355
N4-C5,1.447
C5-C6,1.537
C6-C7,1.543
C7-C8,1.530
C8-S9,1.790
S9-C10,1.763
S9=O11,1.439
S9=O12,1.433
C8-C13,1.522
C13=O14,1.203
C13-C5,1.536

angle,value (degrees)
C1-C2-O3,122.7
C1-C2-N4,116.9
O3-C2-N4,120.4
C2-N4-C5,119.0
N4-C5-C6,115.6
N4-C5-C13,110.2
C6-C5-C13,105.6
C5-C6-C7,107.5
C6-C7-C8,106.0
C7-C8-S9,109.6
C7-C8-C13,105.4
S9-C8-C13,108.1
C8-S9-C10,103.9
C8-S9-O11,106.6

### CC(=O)N[C@H]1CC[C@@H](c2ccc(F)cc2)C1=O

bond,length (Å)
C1-C2,1.507
C2=O3,1.219
C2-N4,1.361
N4-C5,1.434
C5-C6,1.525
C6-C7,1.535
C7-C8,1.537
C8-C9,1.513
C9:C10,1.393
C10:C11,1.392
C11:C12,1.381
C12-F13,1.343
C12:C14,1.383
C14:C15,1.388
C8-C16,1.535
C16=O17,1.205
C16-C5,1.518
C15:C9,1.396

angle,value (degrees)
C1-C2-O3,122.6
C1-C2-N4,115.8
O3-C2-N4,121.6
C2-N4-C5,120.2
N4-C5-C6,118.1
N4-C5-C16,110.3
C6-C5-C16,102.7
C5-C6-C7,102.0
C6-C7-C8,105.3
C7-C8-C9,116.4
C7-C8-C16,103.2
C9-C8-C16,109.2
C8-C9-C10,122.5
C8-C9-C15,118.9